# Conformers of OC[C@H]1CCCCc2ncnnc21, calculated (gas phase, atoms numbered as in the SMILES, hydrogens last, ±0.004 eV)

conformer	shape	ΔE (eV)
1	H14-O1-C2-C3 72°; O1-C2-C3-C4 177°; hydrogen bond O1-H···N12 2.13 Å	0.000
2	H14-O1-C2-C3 -177°; O1-C2-C3-C4 65°	0.107
3	H14-O1-C2-C3 78°; O1-C2-C3-C4 62°	0.138
4	H14-O1-C2-C3 68°; O1-C2-C3-C4 53°	0.180
5	H14-O1-C2-C3 28°; O1-C2-C3-C4 162°	0.194